Proton affinities, calculated (gas phase, 298.15 K, machine-learned potential, ±0.02 eV)

C1Cc2snnc2CN1:

ion formed,atom,proton affinity (eV)
C1Cc2snnc2C[NH2+]1,N,9.332
C1Cc2sn[nH+]c2CN1,N,9.327
C1Cc2s[nH+]nc2CN1,N,9.145

C1NC2CCC2CO1:

ion formed,atom,proton affinity (eV)
C1[NH2+]C2CCC2CO1,N,9.644